**Electron affinities of radicals (calculated, isolated molecules, 298.15 K, machine-learned potential, ±2 kJ/mol)**

radical                       anion                          electron affinity (kJ/mol)
[CH2]S(=O)(=O)c1cc2ccccc2o1   [CH2-]S(=O)(=O)c1cc2ccccc2o1   256
N#Cc1ccnc(C[O])c1             N#Cc1ccnc(C[O-])c1             251
[CH2]C(=O)Nc1ccc2cc(CN)oc2c1  [CH2-]C(=O)Nc1ccc2cc(CN)oc2c1  201
CC(=O)[N]c1ccc2cc(CN)oc2c1    CC(=O)[N-]c1ccc2cc(CN)oc2c1    260
CC(=O)Nc1ccc2cc(C[NH])oc2c1   CC(=O)Nc1ccc2cc(C[NH-])oc2c1   115
[CH2]C(=O)Nc1cnc(N(C)C)cn1    [CH2-]C(=O)Nc1cnc(N(C)C)cn1    194
CC(=O)[N]c1cnc(N(C)C)cn1      CC(=O)[N-]c1cnc(N(C)C)cn1      256
[CH2]C(=O)C1CCCC(N(C)C)O1     [CH2-]C(=O)C1CCCC(N(C)C)O1     185
[S]c1ccc(Cc2ccccc2)nc1        [S-]c1ccc(Cc2ccccc2)nc1        251
CC(C)c1cocc1[S]               CC(C)c1cocc1[S-]               209
CC(C)(C)C(C)(C)[CH]C(=O)O     CC(C)(C)C(C)(C)[CH-]C(=O)O     176
CC(C)(C)C(C)(C)CC([O])=O      CC(C)(C)C(C)(C)CC(=O)[O-]      332
CC(C)CCC[CH]C(N)=O            CC(C)CCC[CH-]C(N)=O            146
CC(C)CCCCC([NH])=O            CC(C)CCCCC([NH-])=O            275
CC(C)CC([CH]C=O)c1ccc(F)cc1   CC(C)CC([CH-]C=O)c1ccc(F)cc1   210